Conformers, calculated (isolated molecules, atoms numbered as in the SMILES, hydrogens last, ±0.4 kJ/mol)

**CS(=O)(=O)c1c(/C=C\c2cncnc2)cc(C(F)(F)F)cc1CO**

| conformer | shape | relative energy (kJ/mol) |
| --- | --- | --- |
| 1 | C1-S2-C5-C6 79°; C5-C6-C7-C8 -120°; C7-C8-C9-C10 -153°; C15-C16-C17-F18 27°; C21-C22-C23-O24 -119°; hydrogen bond O24-H···O4 1.98 Å | 0.0 |
| 2 | C1-S2-C5-C6 -74°; C5-C6-C7-C8 121°; C7-C8-C9-C10 -29°; C15-C16-C17-F18 31°; C21-C22-C23-O24 -105°; hydrogen bond O24-H···O4 1.98 Å | 0.8 |
| 3 | C1-S2-C5-C6 75°; C5-C6-C7-C8 -121°; C7-C8-C9-C10 -153°; C15-C16-C17-F18 144°; C21-C22-C23-O24 104°; hydrogen bond O24-H···O4 1.98 Å | 1.0 |
| 4 | C1-S2-C5-C6 97°; C5-C6-C7-C8 134°; C7-C8-C9-C10 -40°; C15-C16-C17-F18 25°; C21-C22-C23-O24 93°; hydrogen bond O24-H···O4 1.99 Å | 5.7 |
| 5 | C1-S2-C5-C6 71°; C5-C6-C7-C8 -126°; C7-C8-C9-C10 33°; C15-C16-C17-F18 140°; C21-C22-C23-O24 -3° | 8.3 |

**CS(=O)(=O)c1c(/C=N\O)cc(Br)c2c(F)nncc12**

| conformer | shape | relative energy (kJ/mol) |
| --- | --- | --- |
| 1 | C1-S2-C5-C6 -87°; C5-C6-C7-N8 102°; C7-N8-O9-H24 177° | 0.0 |
| 2 | C1-S2-C5-C6 110°; C5-C6-C7-N8 126°; C7-N8-O9-H24 -177° | 4.6 |

**CS(=O)(=O)c1c(/C=N\O)cccc1O[C@@]1(Br)C[C@@H]2CC[C@@H]2S1**

| conformer | shape | relative energy (kJ/mol) |
| --- | --- | --- |
| 1 | C1-S2-C5-C6 -113°; C5-C6-C7-N8 120°; C7-N8-O9-H27 -178°; C12-C13-O14-C15 -23°; C13-O14-C15-Br16 78° | 0.0 |
| 2 | C1-S2-C5-C6 -118°; C5-C6-C7-N8 -128°; C7-N8-O9-H27 175°; C12-C13-O14-C15 -23°; C13-O14-C15-Br16 79° | 2.0 |
| 3 | C1-S2-C5-C6 -107°; C5-C6-C7-N8 93°; C7-N8-O9-H27 179°; C12-C13-O14-C15 -53°; C13-O14-C15-Br16 93° | 9.7 |
| 4 | C1-S2-C5-C6 116°; C5-C6-C7-N8 128°; C7-N8-O9-H27 -175°; C12-C13-O14-C15 48°; C13-O14-C15-Br16 41° | 15.1 |
| 5 | C1-S2-C5-C6 116°; C5-C6-C7-N8 128°; C7-N8-O9-H27 -175°; C12-C13-O14-C15 11°; C13-O14-C15-Br16 60° | 15.3 |